**Electron affinities of radicals (calculated, isolated molecules, 298.15 K, from a machine-learned potential, ±1.8 kJ/mol)**

radical: anion, electron affinity (kJ/mol)
- CC(C)(C)C([O])=O: CC(C)(C)C(=O)[O-], 325